# Dissociation curves, computed (isolated molecules, molecules kept rigid in the shapes that they have in contact, zero with the same shapes far apart, ±0.1 kcal/mol)

## CC#CCCN and CC=O, N···C

distance (Å),energy (kcal/mol)
2.85,-1.9
3.05,-4.3
3.25,-4.8
3.45,-4.6
3.65,-4.0
3.95,-3.0
4.25,-2.2
4.75,-1.4
5.25,-0.9
6.25,-0.4
7.25,-0.2
9.25,-0.1

## O/C=C/Cl and CC=O, H···O

distance (Å),energy (kcal/mol)
1.44,-3.1
1.64,-7.8
1.84,-8.8
2.04,-8.2
2.24,-7.2
2.54,-5.5
2.84,-4.1
3.34,-2.6
3.84,-1.6
4.84,-0.8
5.84,-0.4
7.84,-0.1

## N=CF and C1CO1, H···O

distance (Å),energy (kcal/mol)
1.61,-1.4
1.81,-4.8
2.01,-5.5
2.21,-5.1
2.41,-4.4
2.71,-3.3
3.01,-2.4
3.51,-1.4
4.01,-0.8
5.01,-0.3
6.01,-0.2
8.01,-0.1